Heats of reaction, calculated (isolated molecules, 298.15 K, ±0.5 to 1.1 kcal/mol)

reaction: reaction enthalpy (kcal/mol); ΔG (kcal/mol); log10 K
N#CCC(O)(O)CCl -> N#CCC(=O)CCl + O (water): 10.1; -1.9; 1.4
N#CCC(O)(C#N)CCl -> N#CCC(=O)CCl + C#N (hydrogen cyanide): 12.1; 0.5; -0.4
CN=C(CCl)CC#N + O (water) -> N#CCC(=O)CCl + CN (methylamine): 2.9; 1.9; -1.4
CCCl (chloroethane) + N#CCC=O -> N#CCC(=O)CCl + C (methane): -6.1; -3.8; 2.8
N#CCC(=O)C(O)Cl + Cl (hydrogen chloride) -> N#CCC(=O)CO + ClCl (chlorine): 30.6; 29.7; -21.8
N#CCC(O)(C#N)CO -> N#CCC(=O)CO + C#N (hydrogen cyanide): 11.3; -0.3; 0.2
N#CCC(CO)=NO + O (water) -> N#CCC(=O)CO + NO (hydroxylamine): 9.3; 7.8; -5.7
COC(O)(CO)CC#N -> N#CCC(=O)CO + CO (methanol): 12.2; -1.1; 0.8
N#CCCC(=O)Cl + Br (hydrogen bromide) -> N#CCCC(=O)Br + Cl (hydrogen chloride): -0.8; -0.9; 0.6
N#CCC(Cl)C(=O)Br + Cl (hydrogen chloride) -> N#CCCC(=O)Br + ClCl (chlorine): 22.7; 21.7; -15.9
CC(=O)Br + CCC#N -> N#CCCC(=O)Br + C (methane): -0.4; 1.5; -1.1
N#CC(Cl)CC(=O)Br + Cl (hydrogen chloride) -> N#CCCC(=O)Br + ClCl (chlorine): 21.9; 21.0; -15.4
C=O (formaldehyde) + CCC(=O)c1ccc(C#N)cc1 -> N#Cc1ccc(C(=O)CC=O)cc1 + C (methane): -7.7; -6.6; 4.9
N#Cc1ccc(C(CC=O)=NO)cc1 + O (water) -> N#Cc1ccc(C(=O)CC=O)cc1 + NO (hydroxylamine): 12.3; 10.7; -7.8
N#Cc1ccc(C(=O)CC=O)c(Cl)c1 + Cl (hydrogen chloride) -> N#Cc1ccc(C(=O)CC=O)cc1 + ClCl (chlorine): 24.3; 23.5; -17.2
N#Cc1ccc(C(O)(O)CC=O)cc1 -> N#Cc1ccc(C(=O)CC=O)cc1 + O (water): 7.4; -4.8; 3.5
N#Cc1ccc(CC(=O)Oc2ccccc2)c(Cl)c1 + Cl (hydrogen chloride) -> N#Cc1ccc(CC(=O)Oc2ccccc2)cc1 + ClCl (chlorine): 28.8; 27.9; -20.5
N#Cc1ccc(CC(=O)Oc2cccc([N+](=O)[O-])c2)cc1 + O (water) -> N#Cc1ccc(CC(=O)Oc2ccccc2)cc1 + O[N+](=O)[O-] (nitric acid): 29.2; 27.4; -20.1
N#Cc1ccc(CC(=O)O)cc1 + Oc1ccccc1 (phenol) -> N#Cc1ccc(CC(=O)Oc2ccccc2)cc1 + O (water): 1.4; 3.5; -2.5
N#Cc1ccc(CC(=O)Oc2ccccc2)cc1[N+](=O)[O-] + O (water) -> N#Cc1ccc(CC(=O)Oc2ccccc2)cc1 + O[N+](=O)[O-] (nitric acid): 23.1; 21.3; -15.6
NC(=O)c1ccc(CC(=O)S)cc1 -> N#Cc1ccc(CC(=O)S)cc1 + O (water): 17.8; 6.3; -4.6
CC(=O)S + Cc1ccc(C#N)cc1 -> N#Cc1ccc(CC(=O)S)cc1 + C (methane): -0.9; 2.7; -2.0
N#Cc1ccc(C(Cl)C(=O)S)cc1 + Cl (hydrogen chloride) -> N#Cc1ccc(CC(=O)S)cc1 + ClCl (chlorine): 24.5; 23.8; -17.5
N#Cc1ccc(CC(=O)S)cc1[N+](=O)[O-] + O (water) -> N#Cc1ccc(CC(=O)S)cc1 + O[N+](=O)[O-] (nitric acid): 23.2; 21.5; -15.7